# Computed conformers of O/N=C\[C@H]1C[C@H](C(F)F)Cc2ncoc21 (isolated molecules, atoms numbered as in the SMILES, hydrogens last, from a machine-learned potential, ±0.1 kcal/mol)

conformer: shape | energy above the lowest (kcal/mol)
1: H16-O1-N2-C3 178°; N2-C3-C4-C5 77°; C5-C6-C7-F8 -62° | 0.00
2: H16-O1-N2-C3 179°; N2-C3-C4-C5 83°; C5-C6-C7-F8 170° | 0.59
3: H16-O1-N2-C3 177°; N2-C3-C4-C5 80°; C5-C6-C7-F8 -74° | 1.67
4: H16-O1-N2-C3 -177°; N2-C3-C4-C5 -71°; C5-C6-C7-F8 169° | 2.12
5: H16-O1-N2-C3 180°; N2-C3-C4-C5 14°; C5-C6-C7-F8 -62° | 3.30